Conformers, computed (gas phase, atoms numbered as in the SMILES, hydrogens last, ±0.1 kcal/mol):

Nc1cc2c(cc1[C@@H](N)OC(F)(F)F)CCCC2:

conformer: shape | ΔE (kcal/mol)
- 1: H19-N1-C2-C3 15°; C6-C7-C8-N9 -116°; C7-C8-N9-H24 57°; C7-C8-O10-C11 143°; C8-O10-C11-F12 -65°; hydrogen bond N1-H···N9 2.23 Å | 0.00
- 2: H19-N1-C2-C3 138°; C6-C7-C8-N9 114°; C7-C8-N9-H24 178°; C7-C8-O10-C11 146°; C8-O10-C11-F12 176°; hydrogen bond N1-H···O10 2.19 Å | 0.77
- 3: H19-N1-C2-C3 139°; C6-C7-C8-N9 114°; C7-C8-N9-H24 51°; C7-C8-O10-C11 93°; C8-O10-C11-F12 -178°; hydrogen bond N1-H···O10 2.19 Å | 1.04
- 4: H19-N1-C2-C3 178°; C6-C7-C8-N9 -127°; C7-C8-N9-H24 53°; C7-C8-O10-C11 143°; C8-O10-C11-F12 -65°; hydrogen bond N1-H···N9 2.22 Å | 2.57
- 5: H19-N1-C2-C3 -14°; C6-C7-C8-N9 -9°; C7-C8-N9-H24 62°; C7-C8-O10-C11 -52°; C8-O10-C11-F12 -157°; hydrogen bond N1-H···O10 2.23 Å | 3.14

Nc1cc2c(cn1)[C@@H](CCO)C[C@@H]2C(=O)OC(F)(F)F:

- 1: H21-N1-C2-C3 28°; C5-C8-C9-C10 -173°; C8-C9-C10-O11 -68°; C9-C10-O11-H30 -180°; C12-C13-C14-O15 -12° | 0.00
- 2: H21-N1-C2-C3 -164°; C5-C8-C9-C10 -180°; C8-C9-C10-O11 -179°; C9-C10-O11-H30 -62°; C12-C13-C14-O15 -9° | 0.29
- 3: H21-N1-C2-C3 164°; C5-C8-C9-C10 50°; C8-C9-C10-O11 66°; C9-C10-O11-H30 175°; C12-C13-C14-O15 130° | 0.80
- 4: H21-N1-C2-C3 28°; C5-C8-C9-C10 -172°; C8-C9-C10-O11 61°; C9-C10-O11-H30 67°; C12-C13-C14-O15 -12° | 0.85
- 5: H21-N1-C2-C3 -27°; C5-C8-C9-C10 -68°; C8-C9-C10-O11 -176°; C9-C10-O11-H30 -69°; C12-C13-C14-O15 -14° | 1.02

Nc1cc2c(s1)CCC[C@@H]2CCCc1ccn[nH]1:

- 1: H19-N1-C2-C3 131°; C9-C10-C11-C12 -61°; C10-C11-C12-C13 -150°; C11-C12-C13-C14 73°; C12-C13-C14-C15 77° | 0.00
- 2: H19-N1-C2-C3 -140°; C9-C10-C11-C12 68°; C10-C11-C12-C13 58°; C11-C12-C13-C14 51°; C12-C13-C14-C15 -114° | 1.58
- 3: H19-N1-C2-C3 138°; C9-C10-C11-C12 59°; C10-C11-C12-C13 174°; C11-C12-C13-C14 -63°; C12-C13-C14-C15 107° | 1.74
- 4: H19-N1-C2-C3 -13°; C9-C10-C11-C12 -66°; C10-C11-C12-C13 -172°; C11-C12-C13-C14 -61°; C12-C13-C14-C15 104° | 1.96
- 5: H19-N1-C2-C3 15°; C9-C10-C11-C12 59°; C10-C11-C12-C13 175°; C11-C12-C13-C14 180°; C12-C13-C14-C15 0° | 2.30

Nc1cc2ccccc2cc1OC(F)(F)F:

- 1: H17-N1-C2-C3 25°; C10-C11-O12-C13 77°; C11-O12-C13-F14 171° | 0.00
- 2: H17-N1-C2-C3 -159°; C10-C11-O12-C13 79°; C11-O12-C13-F14 57° | 0.16

Nc1cc2cnccc2cc1/N=N/[C@@H]1c2ncccc2C[C@@H]1N:

- 1: H24-N1-C2-C3 27°; C10-C11-N12-N13 17°; N12-N13-C14-C15 -121°; C21-C22-N23-H38 174° | 0.00
- 2: H24-N1-C2-C3 -158°; C10-C11-N12-N13 48°; N12-N13-C14-C15 -77°; C21-C22-N23-H38 -166° | 0.63
- 3: H24-N1-C2-C3 -160°; C10-C11-N12-N13 -29°; N12-N13-C14-C15 -114°; C21-C22-N23-H38 -171° | 0.70
- 4: H24-N1-C2-C3 16°; C10-C11-N12-N13 -137°; N12-N13-C14-C15 -116°; C21-C22-N23-H38 63°; hydrogen bond N1-H···N13 2.17 Å | 1.32

Nc1cc2cnccc2cc1/N=N/[C@@H]1c2ncccc2C[C@H]1N:

- 1: H24-N1-C2-C3 -11°; C10-C11-N12-N13 169°; N12-N13-C14-C15 -148°; C21-C22-N23-H38 -177°; hydrogen bond N1-H···N13 1.98 Å | 0.00
- 2: H24-N1-C2-C3 -160°; C10-C11-N12-N13 -25°; N12-N13-C14-C15 -132°; C21-C22-N23-H38 -174° | 0.25
- 3: H24-N1-C2-C3 -159°; C10-C11-N12-N13 -28°; N12-N13-C14-C15 -125°; C21-C22-N23-H38 -66° | 0.63
- 4: H24-N1-C2-C3 -159°; C10-C11-N12-N13 -30°; N12-N13-C14-C15 -134°; C21-C22-N23-H38 176° | 0.69
- 5: H24-N1-C2-C3 -27°; C10-C11-N12-N13 -23°; N12-N13-C14-C15 -116°; C21-C22-N23-H38 55° | 1.47